# Conformers of COC(=O)[C@@]1(/N=C\C2CCC2)COc2ccccc2C1 (calculated, isolated molecules, atoms numbered as in the SMILES, hydrogens last, machine-learned potential, ±0.004 eV)

conformer: shape | energy above the lowest (eV)
1: C1-O2-C3-O4 3°; O2-C3-C5-N6 -55°; C3-C5-N6-C7 -49°; N6-C7-C8-C9 -144° | 0.000
2: C1-O2-C3-O4 -2°; O2-C3-C5-N6 138°; C3-C5-N6-C7 -47°; N6-C7-C8-C9 -143° | 0.010
3: C1-O2-C3-O4 0°; O2-C3-C5-N6 39°; C3-C5-N6-C7 58°; N6-C7-C8-C9 111° | 0.122
4: C1-O2-C3-O4 -1°; O2-C3-C5-N6 174°; C3-C5-N6-C7 -57°; N6-C7-C8-C9 -133° | 0.127